**Tautomers (calculated, isolated molecules, 298.15 K, ±0.5 kcal/mol)**

tautomer A: tautomer B; ΔH (A to B) (kcal/mol); ΔG (A to B) (kcal/mol); B at equilibrium (%)
C=NOC(=O)COC(F)(F)F: C=NOC(O)=COC(F)(F)F; 21.6; 21.3; <1